# Effects of one substituent, computed (isolated molecules, 298.15 K, from a machine-learned potential, ±0.5 kcal/mol)

## Addition of bromine to the C=C bond with BrBr

substituent: molecule, product, reaction enthalpy (kcal/mol)
trifluoromethoxy: FCC1=CCCC1OC(F)(F)F, FCC1(Br)C(Br)CCC1OC(F)(F)F, -24.7
propynyl: CC#CC1CCC=C1CF, CC#CC1CCC(Br)C1(Br)CF, -27.9
H: FCC1=CCCC1, FCC1(Br)CCCC1Br, -28.4
methylsulfonyl: CS(=O)(=O)C1CCC=C1CF, CS(=O)(=O)C1CCC(Br)C1(Br)CF, -22.6
formyl: O=CC1CCC=C1CF, O=CC1CCC(Br)C1(Br)CF, -26.4
4-methoxyphenyl: COc1ccc(C2CCC=C2CF)cc1, COc1ccc(C2CCC(Br)C2(Br)CF)cc1, -26.5
silyl: FCC1=CCCC1[SiH3], FCC1(Br)C([SiH3])CCC1Br, -28.0

## Bond dissociation enthalpy

substituent: molecule, product, bond dissociation enthalpy (kcal/mol)
methyl: CN1CCOC(C(N)=O)C1, CN1C[CH]OC(C(N)=O)C1 + [H], 97.9
carboxy: NC(=O)C1CN(C(=O)O)CCO1, NC(=O)C1CN(C(=O)O)C[CH]O1 + [H], 98.3
phenyl: NC(=O)C1CN(c2ccccc2)CCO1, NC(=O)C1CN(c2ccccc2)C[CH]O1 + [H], 97.9
carbamoyl: NC(=O)C1CN(C(N)=O)CCO1, NC(=O)C1CN(C(N)=O)C[CH]O1 + [H], 97.1
methoxycarbonyl: COC(=O)N1CCOC(C(N)=O)C1, COC(=O)N1C[CH]OC(C(N)=O)C1 + [H], 99.4
cyano: N#CN1CCOC(C(N)=O)C1, N#CN1C[CH]OC(C(N)=O)C1 + [H], 98.4
acetamido: CC(=O)NN1CCOC(C(N)=O)C1, CC(=O)NN1C[CH]OC(C(N)=O)C1 + [H], 97.5
chloro: NC(=O)C1CN(Cl)CCO1, NC(=O)C1CN(Cl)C[CH]O1 + [H], 98.1

## Deprotonation enthalpy

substituent: molecule, product, deprotonation enthalpy (kcal/mol)
formyl: O=CCNC(=O)CC1CC1, O=C[CH-]NC(=O)CC1CC1, 349.9
carbamoyl: NC(=O)CNC(=O)CC1CC1, NC(=O)[CH-]NC(=O)CC1CC1, 362.9
carboxy: O=C(O)CNC(=O)CC1CC1, O=C(O)[CH-]NC(=O)CC1CC1, 357.4
nitro: O=C(CC1CC1)NC[N+](=O)[O-], O=C(CC1CC1)N[CH-][N+](=O)[O-], 345.5
cyano: N#CCNC(=O)CC1CC1, N#C[CH-]NC(=O)CC1CC1, 358.5
acetyl: CC(=O)CNC(=O)CC1CC1, CC(=O)[CH-]NC(=O)CC1CC1, 352.6
methoxycarbonyl: COC(=O)CNC(=O)CC1CC1, COC(=O)[CH-]NC(=O)CC1CC1, 360.7
methylsulfonyl: CS(=O)(=O)CNC(=O)CC1CC1, CS(=O)(=O)[CH-]NC(=O)CC1CC1, 361.9